Reaction thermochemistry, computed (gas phase, 298.15 K, ±2 kJ/mol)

reaction	type	reaction enthalpy (kJ/mol)	Gibbs energy of reaction (kJ/mol)
CCc1nnno1 + chlorine (ClCl) = CC(Cl)c1nnno1 + hydrogen chloride (Cl)	chlorination of a saturated carbon	-105.4	-102.3
CCc1nnno1 + methane (C) = ethane (CC) + Cc1nnno1	exchange of groups with methane	9.7	6.3